**Calculated geometry of O=[N+]([O-])/C=C\C=N/OC(F)(F)F, C4H3F3N2O3 (isolated molecules, Å, at the energy minimum)**

15
C4H3F3N2O3
C 0.1841 0.7004 0.3009
C -0.9560 -0.1478 -0.0180
O 1.5320 -0.9290 -0.3888
O -2.0732 2.3050 0.8876
F 2.9081 -2.4412 -1.0398
H 0.0439 1.6891 0.7040
C 2.8602 -1.2233 -0.5328
N -2.8193 1.3939 0.5568
F 3.5025 -1.2098 0.6228
F 3.4700 -0.3872 -1.3557
C -2.2577 0.1351 0.0907
H -3.0379 -0.5613 -0.1658
H -0.7293 -1.1367 -0.3880
N 1.4141 0.3713 0.1464
O -4.0414 1.4414 0.5797

Rotational constants (GHz): 3.236, 0.320, 0.307